# Conformers (calculated, gas phase, atoms numbered as in the SMILES, hydrogens last, ±0.4 kJ/mol)

## C#Cn1cc(/N=C(/C[C@@H](O)C(N)=O)c2ccccc2)cn1

{"conformer": "1", "shape": "C4-C5-N6-C7 37°; N6-C7-C8-C9 36°; C7-C8-C9-O10 -67°; C8-C9-O10-H27 46°; C8-C9-C11-N12 -147°; hydrogen bond O10-H···N6 1.95 Å", "relative_energy_kj_per_mol": 0.00}
{"conformer": "2", "shape": "C4-C5-N6-C7 152°; N6-C7-C8-C9 17°; C7-C8-C9-O10 -64°; C8-C9-O10-H27 53°; C8-C9-C11-N12 -151°; hydrogen bond O10-H···N6 1.99 Å", "relative_energy_kj_per_mol": 7.84}
{"conformer": "3", "shape": "C4-C5-N6-C7 150°; N6-C7-C8-C9 7°; C7-C8-C9-O10 157°; C8-C9-O10-H27 117°; C8-C9-C11-N12 68°; hydrogen bond O10-H···O13 1.93 Å; hydrogen bond N12-H···N6 2.03 Å", "relative_energy_kj_per_mol": 10.78}
{"conformer": "4", "shape": "C4-C5-N6-C7 -154°; N6-C7-C8-C9 16°; C7-C8-C9-O10 153°; C8-C9-O10-H27 120°; C8-C9-C11-N12 65°; hydrogen bond O10-H···O13 1.92 Å; hydrogen bond N12-H···N6 2.01 Å", "relative_energy_kj_per_mol": 11.70}
{"conformer": "5", "shape": "C4-C5-N6-C7 46°; N6-C7-C8-C9 72°; C7-C8-C9-O10 140°; C8-C9-O10-H27 132°; C8-C9-C11-N12 51°; hydrogen bond O10-H···O13 1.92 Å; hydrogen bond N12-H···N6 1.99 Å", "relative_energy_kj_per_mol": 16.13}

## Cc1csc([C@@](O)(S)c2cn[nH]n2)n1

{"conformer": "1", "shape": "S4-C5-C6-O7 159°; C5-C6-O7-H19 23°; C5-C6-S8-H20 -55°; C5-C6-C9-C10 116°; hydrogen bond O7-H···N14 2.04 Å", "relative_energy_kj_per_mol": 0.00}
{"conformer": "2", "shape": "S4-C5-C6-O7 163°; C5-C6-O7-H19 21°; C5-C6-S8-H20 70°; C5-C6-C9-C10 115°; hydrogen bond O7-H···N14 2.02 Å", "relative_energy_kj_per_mol": 0.90}
{"conformer": "3", "shape": "S4-C5-C6-O7 4°; C5-C6-O7-H19 -140°; C5-C6-S8-H20 52°; C5-C6-C9-C10 -45°; hydrogen bond O7-H···N13 2.08 Å", "relative_energy_kj_per_mol": 2.32}
{"conformer": "4", "shape": "S4-C5-C6-O7 3°; C5-C6-O7-H19 -134°; C5-C6-S8-H20 -179°; C5-C6-C9-C10 -51°; hydrogen bond O7-H···N13 2.06 Å", "relative_energy_kj_per_mol": 3.89}

## C[P@@](CC(F)(F)F)c1nccnc1O

{"conformer": "1", "shape": "C1-P2-C3-C4 52°; P2-C3-C4-F5 58°; C1-P2-C8-N9 18°; N12-C13-O14-H22 1°", "relative_energy_kj_per_mol": 0.00}
{"conformer": "2", "shape": "C1-P2-C3-C4 -85°; P2-C3-C4-F5 178°; C1-P2-C8-N9 -113°; N12-C13-O14-H22 -2°", "relative_energy_kj_per_mol": 0.38}
{"conformer": "3", "shape": "C1-P2-C3-C4 30°; P2-C3-C4-F5 -73°; C1-P2-C8-N9 -130°; N12-C13-O14-H22 -1°", "relative_energy_kj_per_mol": 3.22}
{"conformer": "4", "shape": "C1-P2-C3-C4 -176°; P2-C3-C4-F5 63°; C1-P2-C8-N9 -61°; N12-C13-O14-H22 -1°", "relative_energy_kj_per_mol": 5.77}
{"conformer": "5", "shape": "C1-P2-C3-C4 -174°; P2-C3-C4-F5 -175°; C1-P2-C8-N9 -51°; N12-C13-O14-H22 -178°", "relative_energy_kj_per_mol": 8.93}